Calculated bonds broken and formed (gas phase, 298.15 K, bond dissociation enthalpies in kcal/mol, ±0.4 kcal/mol)

CCCF + ammonia, N → NF + propane, CCC; broken F-C in CCCF 113.3, N-H in ammonia, N 107.2; formed F-N in NF 69.7, C-H in propane, CCC 101.4; ΔH 220.5 - 171.1 = 49.4 kcal/mol

CCCN + hydrogen bromide, Br → NCCBr + methane, C; broken C-C in CCCN 89.7, Br-H in hydrogen bromide, Br 87.2; formed C-Br in NCCBr 72.3, C-H in methane, C 104.7; ΔH 176.9 - 177.0 = -0.1 kcal/mol

CCCNC(C)=O + ammonia, N → CCCN + acetamide, CC(N)=O; broken C-N in CCCNC(C)=O 95.7, N-H in ammonia, N 107.2; formed C-N in CCCN 85.4, N-H in acetamide, CC(N)=O 111.6; ΔH 202.9 - 197.0 = 5.9 kcal/mol

CCCOC + hydrogen, [H][H] → ethane, CC + dimethyl ether, COC; broken C-C in CCCOC 86.1, H-H in hydrogen, [H][H] 104.1; formed C-H in ethane, CC 101.0, C-H in dimethyl ether, COC 96.1; ΔH 190.2 - 197.1 = -6.9 kcal/mol

CCCOC(C)=O + hydrogen bromide, Br → CCC(Br)OC(C)=O + hydrogen, [H][H]; broken C-H in CCCOC(C)=O 98.2, Br-H in hydrogen bromide, Br 87.2; formed C-Br in CCC(Br)OC(C)=O 69.5, H-H in hydrogen, [H][H] 104.1; ΔH 185.4 - 173.6 = 11.8 kcal/mol

CCCP(C)C + bromine, BrBr → hydrogen bromide, Br + CP(C)CCCBr; broken H-C in CCCP(C)C 101.5, Br-Br in bromine, BrBr 46.0; formed H-Br in hydrogen bromide, Br 87.2, C-Br in CP(C)CCCBr 71.6; ΔH 147.5 - 158.8 = -11.3 kcal/mol

CCCS(C)(=O)=O + hydrogen, [H][H] → methane, C + CCS(C)(=O)=O; broken C-C in CCCS(C)(=O)=O 88.9, H-H in hydrogen, [H][H] 104.1; formed C-H in methane, C 104.7, C-H in CCS(C)(=O)=O 101.0; ΔH 193.0 - 205.7 = -12.7 kcal/mol